## Computed conformers (isolated molecules, atoms numbered as in the SMILES, hydrogens last, from a machine-learned potential, ±0.1 kcal/mol)

### Cc1ccc([C@@H](c2ccccc2)C2CCC2)cc1

conformer,shape,ΔE (kcal/mol)
1,C4-C5-C6-C7 -101°; C5-C6-C7-C8 53°; C5-C6-C13-C14 168°,0.00
2,C4-C5-C6-C7 133°; C5-C6-C7-C8 -76°; C5-C6-C13-C14 66°,0.03
3,C4-C5-C6-C7 77°; C5-C6-C7-C8 54°; C5-C6-C13-C14 65°,0.81
4,C4-C5-C6-C7 136°; C5-C6-C7-C8 118°; C5-C6-C13-C14 -50°,1.14
5,C4-C5-C6-C7 77°; C5-C6-C7-C8 -138°; C5-C6-C13-C14 170°,1.25

### C/N=C(/Cc1ccc(C)cc1)C(F)(F)F

conformer,shape,ΔE (kcal/mol)
1,N2-C3-C4-C5 -107°; C3-C4-C5-C6 -120°; N2-C3-C12-F13 -55°,0.00
2,N2-C3-C4-C5 106°; C3-C4-C5-C6 -59°; N2-C3-C12-F13 174°,0.00
3,N2-C3-C4-C5 103°; C3-C4-C5-C6 -63°; N2-C3-C12-F13 60°,0.03

### C/N=C(\Cc1ccc(C)cc1)C(F)(F)F

conformer,shape,ΔE (kcal/mol)
1,N2-C3-C4-C5 -62°; C3-C4-C5-C6 -44°; N2-C3-C12-F13 123°,0.00
2,N2-C3-C4-C5 61°; C3-C4-C5-C6 -133°; N2-C3-C12-F13 119°,0.01
3,N2-C3-C4-C5 115°; C3-C4-C5-C6 111°; N2-C3-C12-F13 145°,1.64
4,N2-C3-C4-C5 115°; C3-C4-C5-C6 -64°; N2-C3-C12-F13 146°,1.68

### c1ccc(CN2CCCO2)cc1

conformer,shape,ΔE (kcal/mol)
1,C3-C4-C5-N6 -119°; C4-C5-N6-C7 70°,0.00
2,C3-C4-C5-N6 105°; C4-C5-N6-C7 178°,0.86
3,C3-C4-C5-N6 40°; C4-C5-N6-C7 177°,1.89
4,C3-C4-C5-N6 97°; C4-C5-N6-C7 -50°,2.44
5,C3-C4-C5-N6 98°; C4-C5-N6-C7 -52°,2.89